**Conformers (calculated, gas phase, atoms numbered as in the SMILES, hydrogens last, from a machine-learned potential, ±0.004 eV)**

**O=C(O)c1cccc(/C=C/CCO)c1**

conformer: shape | ΔE (eV)
1: O1-C2-O3-H15 0°; O1-C2-C4-C5 -178°; C7-C8-C9-C10 -171°; C9-C10-C11-C12 -107°; C10-C11-C12-O13 64° | 0.000
2: O1-C2-O3-H15 0°; O1-C2-C4-C5 1°; C7-C8-C9-C10 -168°; C9-C10-C11-C12 -107°; C10-C11-C12-O13 64° | 0.005
3: O1-C2-O3-H15 0°; O1-C2-C4-C5 0°; C7-C8-C9-C10 169°; C9-C10-C11-C12 -104°; C10-C11-C12-O13 64° | 0.006
4: O1-C2-O3-H15 0°; O1-C2-C4-C5 1°; C7-C8-C9-C10 -9°; C9-C10-C11-C12 122°; C10-C11-C12-O13 64° | 0.049
5: O1-C2-O3-H15 0°; O1-C2-C4-C5 -1°; C7-C8-C9-C10 169°; C9-C10-C11-C12 -116°; C10-C11-C12-O13 -176° | 0.063

**C#C[C@@H]1CC[C@@H](c2ccc(C)cc2)CC1**

1: C5-C6-C7-C8 63°; C2 on C3 equatorial; C7 on C6 equatorial | 0.000
2: C5-C6-C7-C8 -123° | 0.282
3: C5-C6-C7-C8 -126° | 0.300

**CC(=O)CCCN(C)C**

1: C1-C2-C4-C5 -136°; C2-C4-C5-C6 77°; C4-C5-C6-N7 -55°; C5-C6-N7-C8 -75° | 0.000
2: C1-C2-C4-C5 164°; C2-C4-C5-C6 -65°; C4-C5-C6-N7 -51°; C5-C6-N7-C8 -68° | 0.033
3: C1-C2-C4-C5 -156°; C2-C4-C5-C6 59°; C4-C5-C6-N7 47°; C5-C6-N7-C8 68° | 0.033
4: C1-C2-C4-C5 154°; C2-C4-C5-C6 -57°; C4-C5-C6-N7 -45°; C5-C6-N7-C8 -68° | 0.034
5: C1-C2-C4-C5 180°; C2-C4-C5-C6 180°; C4-C5-C6-N7 56°; C5-C6-N7-C8 -171° | 0.061

**O=C(O)Cc1ccc(Oc2ccccc2)s1**

1: O1-C2-O3-H17 0°; O1-C2-C4-C5 -3°; C2-C4-C5-C6 103°; C7-C8-O9-C10 -105°; C8-O9-C10-C11 -171° | 0.000
2: O1-C2-O3-H17 -1°; O1-C2-C4-C5 94°; C2-C4-C5-C6 101°; C7-C8-O9-C10 -108°; C8-O9-C10-C11 -166° | 0.019
3: O1-C2-O3-H17 2°; O1-C2-C4-C5 -93°; C2-C4-C5-C6 -117°; C7-C8-O9-C10 -110°; C8-O9-C10-C11 14° | 0.021
4: O1-C2-O3-H17 1°; O1-C2-C4-C5 12°; C2-C4-C5-C6 115°; C7-C8-O9-C10 -22°; C8-O9-C10-C11 -57° | 0.057
5: O1-C2-O3-H17 2°; O1-C2-C4-C5 -94°; C2-C4-C5-C6 -112°; C7-C8-O9-C10 13°; C8-O9-C10-C11 -111° | 0.062

**O=S(=O)(NC[C@H]1CCCCC1(Br)Br)[C@@H]1CCCc2[nH]ccc21**

1: O1-S2-N4-C5 179°; S2-N4-C5-C6 84°; N4-C5-C6-C7 67°; O1-S2-C14-C15 65°; C5 on C6 equatorial; Br12 on C11 axial; Br13 on C11 equatorial | 0.000
2: O1-S2-N4-C5 -148°; S2-N4-C5-C6 74°; N4-C5-C6-C7 57°; O1-S2-C14-C15 -47°; C5 on C6 equatorial; Br12 on C11 axial; Br13 on C11 equatorial | 0.001
3: O1-S2-N4-C5 53°; S2-N4-C5-C6 -162°; N4-C5-C6-C7 74°; O1-S2-C14-C15 -31°; C5 on C6 equatorial; Br12 on C11 equatorial; Br13 on C11 axial | 0.005
4: O1-S2-N4-C5 -174°; S2-N4-C5-C6 144°; N4-C5-C6-C7 -44°; O1-S2-C14-C15 -45°; C5 on C6 equatorial; Br12 on C11 axial; Br13 on C11 equatorial | 0.009
5: O1-S2-N4-C5 -176°; S2-N4-C5-C6 151°; N4-C5-C6-C7 -43°; O1-S2-C14-C15 68°; C5 on C6 equatorial; Br12 on C11 axial; Br13 on C11 equatorial | 0.016

**CS[C@H](C=O)CC(N)=O**

1: C1-S2-C3-C4 68°; S2-C3-C4-O5 -108°; S2-C3-C6-C7 -168°; C3-C6-C7-N8 -94°; C6-C7-N8-H17 17°; hydrogen bond N8-H···O5 2.27 Å | 0.000
2: C1-S2-C3-C4 67°; S2-C3-C4-O5 -108°; S2-C3-C6-C7 -173°; C3-C6-C7-N8 -152°; C6-C7-N8-H17 19° | 0.004
3: C1-S2-C3-C4 63°; S2-C3-C4-O5 -110°; S2-C3-C6-C7 -70°; C3-C6-C7-N8 141°; C6-C7-N8-H17 -2° | 0.054
4: C1-S2-C3-C4 63°; S2-C3-C4-O5 -124°; S2-C3-C6-C7 52°; C3-C6-C7-N8 78°; C6-C7-N8-H17 -176°; hydrogen bond N8-H···O5 2.04 Å | 0.070
5: C1-S2-C3-C4 -151°; S2-C3-C4-O5 -118°; S2-C3-C6-C7 -164°; C3-C6-C7-N8 -100°; C6-C7-N8-H17 171° | 0.072